# Geometry (computed, isolated molecules, Å, at the energy minimum)

## N#C[C@H]1NC(=O)[C@H]1c1ccncc1, C9H7N3O

20
C9H7N3O
C -0.752 1.499 -1.540
C 0.105 1.231 -0.284
C -1.470 -1.942 1.043
H 0.264 2.139 0.296
H 1.042 0.644 2.206
H 0.432 1.345 -3.366
C 1.280 1.010 -1.307
H -1.715 -0.796 -0.755
C 1.828 -0.347 -1.363
C -1.200 -0.876 0.192
N -0.896 -2.107 2.236
H -2.185 -2.700 0.751
N 0.331 1.325 -2.365
C -0.014 -1.178 2.614
C -0.279 0.084 0.595
O -1.901 1.757 -1.750
H 0.444 -1.323 3.583
N 2.269 -1.414 -1.416
H 2.096 1.724 -1.208
C 0.322 -0.075 1.840

Rotational constants (GHz): 1.306, 0.660, 0.537

## N#CC[C@H]1C(=O)N[C@H]1C(F)F, C6H6F2N2O

17
C6H6F2N2O
N -1.283 -0.420 -1.319
C 0.071 0.058 1.661
C -1.718 -0.698 -0.051
H 1.794 1.025 -0.793
C -0.267 -0.812 0.458
H -1.779 -0.152 -2.154
C 0.134 -0.382 -0.984
C 1.517 0.126 1.865
H -0.398 -0.369 2.547
F 0.809 1.234 -2.516
F 0.040 1.950 -0.604
N 2.670 0.169 1.952
H 0.738 -1.117 -1.517
H 0.009 -1.846 0.649
O -2.802 -0.801 0.450
C 0.778 0.969 -1.183
H -0.312 1.068 1.539

Rotational constants (GHz): 1.226, 1.095, 0.679

## N#CC[C@H]1C(=O)N[C@H]1CN, C6H9N3O

19
C6H9N3O
H 0.599 -2.257 1.416
C -0.056 0.791 -1.362
N 1.361 0.860 -1.027
H -0.740 2.477 1.139
C 0.116 -2.423 -0.609
C -0.912 0.596 -0.124
C -0.277 0.500 1.885
O 0.090 0.509 3.028
H -0.425 1.682 -1.886
H -1.964 0.639 -0.406
H 1.552 1.690 -0.481
N -0.191 -3.029 -1.545
N -0.580 1.494 0.992
H -1.538 -1.091 1.133
H 1.917 0.920 -1.868
H -0.219 -0.059 -2.027
C 0.471 -1.607 0.551
H 1.412 -1.107 0.339
C -0.615 -0.585 0.850

Rotational constants (GHz): 1.887, 1.091, 0.830

## N#CC[C@H]1C(=O)N[C@@H]1O, C5H6N2O2

15
C5H6N2O2
O 2.374 -0.060 0.505
O -1.800 0.497 1.687
H 2.407 0.622 1.182
C 0.025 0.698 -0.056
H 0.252 -1.426 2.155
N 0.269 -0.638 1.527
C -1.254 -0.778 -1.570
C -0.735 0.242 1.200
N -1.608 -1.870 -1.703
H 0.454 1.694 0.036
C 1.044 -0.415 0.311
H -1.602 1.264 -1.337
H 1.050 -1.262 -0.372
C -0.753 0.581 -1.359
H -0.124 0.852 -2.207

Rotational constants (GHz): 2.132, 1.457, 1.125

## N#CC[C@H]1C(=O)N[C@H]1[SiH3], C5H8N2OSi

17
C5H8N2OSi
H -0.788 -1.719 0.766
C 0.789 -0.015 2.259
N 1.805 -0.251 2.758
C 0.201 -0.590 -0.870
Si 1.608 0.664 -1.011
C -1.859 -0.275 -0.505
H -0.460 1.294 1.226
H 1.223 1.936 -0.372
H 1.817 0.897 -2.454
C -0.693 -0.696 0.409
O -3.027 -0.050 -0.339
N -1.032 -0.205 -1.588
H -1.295 0.163 2.278
H -1.212 0.036 -2.549
C -0.471 0.260 1.571
H 0.559 -1.576 -1.176
H 2.835 0.126 -0.403

Rotational constants (GHz): 1.803, 1.156, 0.768

## N#CC[C@H]1C(=O)N[C@@H]1[SiH3], C5H8N2OSi

17
C5H8N2OSi
C 1.543 -1.067 -0.479
C 0.500 0.033 -0.591
H 0.968 1.017 -0.603
H -0.228 1.551 2.505
H -1.027 2.620 0.481
H 1.067 -2.046 -0.541
H -2.532 -0.358 -1.034
Si -1.158 1.447 1.367
N 2.791 -0.872 1.815
C -0.739 -0.082 0.349
H -0.704 -0.988 0.959
C 2.262 -0.976 0.792
O -0.410 -0.211 -2.946
H -2.547 1.347 1.855
H 2.254 -0.994 -1.301
N -1.543 -0.263 -0.877
C -0.497 -0.159 -1.749

Rotational constants (GHz): 1.498, 1.189, 0.715